Conformers, computed (gas phase, atoms numbered as in the SMILES, hydrogens last, from a machine-learned potential, ±0.004 eV)

**O/N=C(\S)[C@@H]1CCCCc2nncc(Sc3nnon3)c21**

conformer: shape, relative energy (eV)
- 1: H22-O1-N2-C3 -175°; N2-C3-S4-H23 1°; N2-C3-C5-C6 119°; C13-C14-S15-C16 -115°; C14-S15-C16-N17 -158°, 0.000
- 2: H22-O1-N2-C3 180°; N2-C3-S4-H23 -4°; N2-C3-C5-C6 -22°; C13-C14-S15-C16 103°; C14-S15-C16-N17 -176°, 0.013
- 3: H22-O1-N2-C3 -179°; N2-C3-S4-H23 1°; N2-C3-C5-C6 118°; C13-C14-S15-C16 94°; C14-S15-C16-N17 -172°, 0.076
- 4: H22-O1-N2-C3 -179°; N2-C3-S4-H23 1°; N2-C3-C5-C6 117°; C13-C14-S15-C16 103°; C14-S15-C16-N17 -172°, 0.083
- 5: H22-O1-N2-C3 179°; N2-C3-S4-H23 6°; N2-C3-C5-C6 22°; C13-C14-S15-C16 105°; C14-S15-C16-N17 -173°, 0.112

**O=C(O[C@@H]1CC[C@@H]2C[C@@H]3CC[C@H]3C[C@H]2C1)c1ccccc1**

- 1: O1-C2-O3-C4 3°; C2-O3-C4-C5 -159°; O1-C2-C16-C17 1°; O3 on C4 axial; C8 on C7 equatorial; C13 on C14 equatorial; C6 on C7 equatorial; C10 on C9 equatorial; C11 on C12 equatorial; C15 on C14 equatorial, 0.000
- 2: O1-C2-O3-C4 2°; C2-O3-C4-C5 -158°; O1-C2-C16-C17 -176°; O3 on C4 axial; C8 on C7 equatorial; C13 on C14 equatorial; C6 on C7 equatorial; C10 on C9 equatorial; C11 on C12 equatorial; C15 on C14 equatorial, 0.001
- 3: O1-C2-O3-C4 -2°; C2-O3-C4-C5 -81°; O1-C2-C16-C17 0°; O3 on C4 axial; C8 on C7 equatorial; C13 on C14 equatorial; C6 on C7 equatorial; C10 on C9 equatorial; C11 on C12 equatorial; C15 on C14 equatorial, 0.001
- 4: O1-C2-O3-C4 0°; C2-O3-C4-C5 -81°; O1-C2-C16-C17 -179°; O3 on C4 axial; C8 on C7 equatorial; C13 on C14 equatorial; C6 on C7 equatorial; C10 on C9 equatorial; C11 on C12 equatorial; C15 on C14 equatorial, 0.002
- 5: O1-C2-O3-C4 -2°; C2-O3-C4-C5 -83°; O1-C2-C16-C17 176°, 0.276

**O=C(O[C@@H]1CC[C@@H]2C[C@H]3CC[C@H]3C[C@@H]2C1)c1ccccc1**

- 1: O1-C2-O3-C4 1°; C2-O3-C4-C5 -158°; O1-C2-C16-C17 179°, 0.000
- 2: O1-C2-O3-C4 0°; C2-O3-C4-C5 65°; O1-C2-C16-C17 -179°, 0.098
- 3: O1-C2-O3-C4 2°; C2-O3-C4-C5 -158°; O1-C2-C16-C17 -179°, 0.253
- 4: O1-C2-O3-C4 -1°; C2-O3-C4-C5 -75°; O1-C2-C16-C17 -2°, 0.254

**CC/C=C/c1cccc(P(C)C)c1**

- 1: C1-C2-C3-C4 119°; C3-C4-C5-C6 -170°; C8-C9-P10-C11 53°, 0.000
- 2: C1-C2-C3-C4 118°; C3-C4-C5-C6 170°; C8-C9-P10-C11 48°, 0.000
- 3: C1-C2-C3-C4 120°; C3-C4-C5-C6 -14°; C8-C9-P10-C11 51°, 0.004
- 4: C1-C2-C3-C4 -118°; C3-C4-C5-C6 -10°; C8-C9-P10-C11 51°, 0.004
- 5: C1-C2-C3-C4 118°; C3-C4-C5-C6 177°; C8-C9-P10-C11 174°, 0.007

**CCC[C@@H]1CCC[C@@H]2CN(C)CN[C@]12B(O)O**

- 1: C1-C2-C3-C4 -175°; C2-C3-C4-C5 -145°; N13-C14-B15-O16 156°; C14-B15-O16-H41 -6°; C14-B15-O17-H42 -178°, 0.000
- 2: C1-C2-C3-C4 -170°; C2-C3-C4-C5 68°; N13-C14-B15-O16 162°; C14-B15-O16-H41 177°; C14-B15-O17-H42 7°, 0.063
- 3: C1-C2-C3-C4 174°; C2-C3-C4-C5 -179°; N13-C14-B15-O16 -172°; C14-B15-O16-H41 5°; C14-B15-O17-H42 177°, 0.106
- 4: C1-C2-C3-C4 -172°; C2-C3-C4-C5 -57°; N13-C14-B15-O16 -30°; C14-B15-O16-H41 -175°; C14-B15-O17-H42 175°, 0.151
- 5: C1-C2-C3-C4 178°; C2-C3-C4-C5 -76°; N13-C14-B15-O16 -3°; C14-B15-O16-H41 -180°; C14-B15-O17-H42 -179°, 0.207

**CN(CN)S(=O)(=O)[C@@H]1c2n[nH]nc2C[C@@H]1/C=N/O**

- 1: C1-N2-C3-N4 -86°; N2-C3-N4-H24 60°; C1-N2-S5-O6 173°; N2-S5-C8-C9 -52°; C14-C15-C16-N17 117°, 0.000
- 2: C1-N2-C3-N4 -75°; N2-C3-N4-H24 60°; C1-N2-S5-O6 147°; N2-S5-C8-C9 -55°; C14-C15-C16-N17 118°, 0.009
- 3: C1-N2-C3-N4 84°; N2-C3-N4-H24 -60°; C1-N2-S5-O6 -148°; N2-S5-C8-C9 -59°; C14-C15-C16-N17 6°, 0.039
- 4: C1-N2-C3-N4 -66°; N2-C3-N4-H24 -79°; C1-N2-S5-O6 -30°; N2-S5-C8-C9 -174°; C14-C15-C16-N17 122°; hydrogen bond N4-H···O18 2.21 Å, 0.092